Distorted molecules: computed positions (Å) and forces (eV/Å, ±0.009); atoms in the order of the SMILES, hydrogens last

**FCc1cccc(/C=C/c2ccco2)c1**

Energy above the relaxed shape: 2.302 eV

26
positions, forces
F -3.582 1.736 1.013 -0.007 -0.004 -0.001
C -2.749 2.643 1.641 0.010 0.032 0.010
C -1.309 2.230 1.533 0.016 -0.004 -0.009
C -0.345 2.964 2.228 -0.006 -0.013 -0.009
C 0.993 2.617 2.125 -0.004 -0.002 -0.006
C 1.374 1.538 1.334 0.006 0.000 -0.003
C 0.423 0.790 0.637 -0.068 0.008 0.002
C 0.876 -0.337 -0.176 -0.091 0.088 0.065
C 0.091 -1.178 -0.872 -2.387 0.504 0.189
C 0.581 -2.280 -1.656 -1.986 2.789 1.928
C -0.067 -3.224 -2.399 0.193 0.391 0.300
C 0.942 -4.074 -2.947 1.127 1.489 1.179
C 2.124 -3.585 -2.498 0.776 1.020 0.812
O 1.868 -2.168 -1.474 2.352 -7.063 -5.046
C -0.927 1.155 0.748 -0.016 0.030 0.013
H -2.908 3.613 1.169 -0.003 -0.019 0.010
H -3.056 2.705 2.686 -0.002 -0.003 -0.008
H -0.643 3.802 2.845 -0.005 0.009 0.007
H 1.742 3.184 2.659 0.003 0.002 0.005
H 2.419 1.268 1.255 0.000 -0.004 -0.001
H 1.947 -0.498 -0.205 -0.102 0.139 0.098
H -0.985 -1.066 -0.874 -0.110 0.244 0.175
H -1.132 -3.297 -2.531 0.009 0.096 0.069
H 0.808 -4.928 -3.585 0.166 -0.075 -0.045
H 3.146 -3.883 -2.639 0.127 0.355 0.270
H -1.690 0.603 0.221 0.008 -0.009 -0.004

**OB(O)/C=C/c1ccccc1**

Energy above the relaxed shape: 1.622 eV

20
positions, forces
O -0.819 1.918 -3.482 -3.417 4.478 -7.878
B -1.463 1.415 -2.506 -0.597 -2.393 4.424
O -2.785 1.295 -2.169 0.020 0.290 -0.534
C -0.395 0.840 -1.544 -0.228 -0.587 1.097
C -0.727 0.250 -0.383 0.161 -0.010 0.026
C 0.184 -0.328 0.611 -0.034 -0.018 0.029
C -0.359 -1.038 1.685 0.057 -0.018 0.034
C 0.459 -1.614 2.652 0.006 0.034 -0.050
C 1.839 -1.480 2.560 0.006 -0.015 0.021
C 2.393 -0.767 1.499 -0.010 0.003 -0.009
C 1.575 -0.197 0.534 0.002 -0.013 0.029
H -1.714 2.367 -4.221 4.215 -1.769 2.846
H -3.403 1.668 -2.797 -0.114 0.026 -0.034
H 0.650 0.916 -1.824 -0.019 0.015 -0.013
H -1.781 0.175 -0.135 -0.019 -0.010 0.002
H -1.433 -1.141 1.757 -0.020 0.001 -0.001
H 0.019 -2.162 3.472 -0.004 -0.014 0.024
H 2.479 -1.923 3.310 0.000 0.003 -0.003
H 3.466 -0.654 1.428 0.000 -0.002 -0.001
H 2.019 0.361 -0.278 -0.002 0.001 -0.007

**NC/C=N\O**

Energy above the relaxed shape: 1.644 eV

11
positions, forces
N 1.538 -1.140 0.447 -0.059 3.869 -1.492
C 0.632 0.208 -0.003 -1.417 -9.216 -2.159
C -0.796 -0.491 -0.136 1.903 4.412 0.779
N -1.796 0.262 -0.314 -1.592 -2.443 -0.108
O -1.484 1.547 -0.453 -0.504 2.526 -0.551
H 1.367 -1.382 1.428 0.454 0.673 -0.336
H 2.466 -0.663 0.274 -0.917 -1.461 1.113
H 0.824 0.219 -1.073 0.912 1.255 0.282
H 0.556 0.994 0.608 0.403 3.079 1.947
H -1.040 -1.456 0.063 -0.059 -2.804 0.327
H -2.358 1.919 -0.672 0.874 0.108 0.199